**Electron affinities of radicals (calculated, gas phase, 298.15 K, from a machine-learned potential, ±3 kJ/mol)**

{"radical": "COC(=O)c1cc(C([NH])=O)cc(C#N)n1", "anion": "COC(=O)c1cc(C([NH-])=O)cc(C#N)n1", "electron_affinity_kj_per_mol": 373}
{"radical": "COC(=O)c1cc(C[NH])cc(Br)n1", "anion": "COC(=O)c1cc(C[NH-])cc(Br)n1", "electron_affinity_kj_per_mol": 159}
{"radical": "COC(=O)c1cc(C[O])nc(C2CC2)c1", "anion": "COC(=O)c1cc(C[O-])nc(C2CC2)c1", "electron_affinity_kj_per_mol": 224}
{"radical": "COC(=O)c1cc([N]C(C)=O)cc(CN)n1", "anion": "COC(=O)c1cc([N-]C(C)=O)cc(CN)n1", "electron_affinity_kj_per_mol": 330}
{"radical": "[CH2]C(=O)Nc1cc(CN)nc(C(=O)OC)c1", "anion": "[CH2-]C(=O)Nc1cc(CN)nc(C(=O)OC)c1", "electron_affinity_kj_per_mol": 232}
{"radical": "COC(=O)c1cc(NC(C)=O)cc(C[NH])n1", "anion": "COC(=O)c1cc(NC(C)=O)cc(C[NH-])n1", "electron_affinity_kj_per_mol": 133}
{"radical": "COC(=O)c1cc([N]C(C)=O)cc(F)n1", "anion": "COC(=O)c1cc([N-]C(C)=O)cc(F)n1", "electron_affinity_kj_per_mol": 346}
{"radical": "[CH2]C(=O)Nc1cc(F)nc(C(=O)OC)c1", "anion": "[CH2-]C(=O)Nc1cc(F)nc(C(=O)OC)c1", "electron_affinity_kj_per_mol": 241}